Geometry (calculated, isolated molecules, Å, at the energy minimum)

NC(=O)[C@@H](Br)CS, C3H6BrNOS

Rotational constants (GHz): 2.003, 0.901, 0.679

13
NC(=O)[C@@H](Br)CS
S -1.388 0.872 1.957
C 0.963 0.117 -0.211
C -0.518 -0.171 -0.431
H -2.249 -0.861 0.613
H -1.005 0.666 -0.925
H 1.181 0.674 -2.170
H -0.716 -1.362 1.344
H 2.592 0.788 -1.196
Br -0.635 -1.655 -1.713
C -1.233 -0.549 0.843
N 1.592 0.714 -1.255
O 1.511 -0.136 0.842
H -0.096 0.904 2.302

COC(=O)C[C@@H](C)C(F)(F)F, C6H9F3O2

Rotational constants (GHz): 2.469, 0.517, 0.491

20
COC(=O)C[C@@H](C)C(F)(F)F
H 1.477 -1.311 -0.688
C -2.046 -1.891 2.173
H 2.531 -0.247 -1.617
F 2.282 2.279 -1.747
C -0.601 -0.510 0.971
H -1.443 -2.775 1.987
C -0.507 0.526 -0.119
H -1.124 0.211 -0.960
O 0.319 -0.900 1.644
C 0.935 0.759 -0.550
H 0.910 -0.619 -2.216
H -3.101 -2.135 2.161
O -1.862 -0.935 1.120
H -0.954 1.440 0.275
C 1.500 -0.427 -1.320
H -1.760 -1.458 3.127
F 0.586 3.092 -0.702
F 0.292 1.940 -2.498
H 1.542 0.941 0.338
C 1.024 2.019 -1.377

OCCc1cccc(NCc2nnno2)c1, C10H12N4O2

Rotational constants (GHz): 1.275, 0.250, 0.240

28
OCCc1cccc(NCc2nnno2)c1
H 3.120 -0.412 2.587
O -2.643 2.954 0.369
C -0.167 0.914 -0.105
C -1.779 -0.614 -1.020
C -0.108 -1.407 0.540
H -2.294 1.470 -2.629
C 0.416 -0.119 0.639
N 3.828 -3.133 -0.381
C 3.020 -1.647 0.876
C -3.068 2.404 -0.864
C -1.203 -1.640 -0.289
H -3.829 1.635 -0.703
H 0.243 1.915 -0.035
H 1.979 1.022 1.211
C -1.257 0.681 -0.934
N 4.132 -2.061 -0.936
H -1.185 2.609 -1.862
H -1.598 -2.644 -0.365
C 2.349 -0.860 1.961
N 3.111 -2.936 0.783
H 1.800 -1.567 2.579
H 0.326 -2.231 1.086
H -2.623 -0.811 -1.667
C -1.910 1.819 -1.669
H -2.228 2.250 0.875
N 1.485 0.191 1.490
H -3.525 3.224 -1.414
O 3.609 -1.008 -0.121

CP(C)C=C=Cc1ccc(N)cc1, C11H14NP

Rotational constants (GHz): 1.631, 0.291, 0.269

27
CP(C)C=C=Cc1ccc(N)cc1
C -0.505 -3.371 0.079
H 2.648 0.187 1.097
H 0.121 3.041 2.079
H -0.711 -5.389 0.043
C 1.025 1.462 1.084
C 0.755 2.602 -1.661
H -1.783 4.334 -1.351
H 0.515 3.081 -2.610
C 0.475 2.646 1.130
C -1.502 3.760 -0.468
H -2.146 -4.558 -0.035
H 2.602 -2.189 0.743
C -0.537 -0.982 0.446
C 1.575 0.274 0.962
H 1.430 -4.288 0.229
C -1.202 -2.161 0.158
C 0.873 -3.362 0.292
H -1.943 4.246 0.402
H -1.900 2.748 -0.553
H 1.823 2.392 -1.647
H -1.094 -0.056 0.509
P 0.331 3.761 -0.308
H -2.271 -2.151 -0.011
N -1.168 -4.550 -0.273
C 1.532 -2.175 0.579
C 0.844 -0.964 0.663
H 0.210 1.661 -1.580

C=CCC(=C)COC=C, C8H12O

Rotational constants (GHz): 2.060, 1.128, 0.821

21
C=CCC(=C)COC=C
C 2.047 0.386 0.784
C 1.004 -0.610 -2.408
C 1.627 -0.824 -0.000
H 2.008 1.513 2.564
O -1.265 -0.782 0.171
H 0.307 -0.345 -3.192
H 2.503 -1.319 -0.422
C 0.688 -0.461 -1.122
H -1.261 0.305 -1.589
H 1.966 -1.002 -2.707
H -0.474 1.079 -0.195
C -3.077 0.784 0.460
H -4.014 0.960 0.963
H -2.841 -1.114 1.361
H -2.706 1.547 -0.206
C -2.441 -0.365 0.692
H 2.655 1.113 0.256
H 1.130 -1.529 0.667
H 1.077 -0.084 2.592
C 1.693 0.618 2.047
C -0.627 0.129 -0.717

N[C@@H]1CCC[C@@H](C2CC2)C1, C9H17N

Rotational constants (GHz): 2.415, 0.862, 0.732

27
N[C@@H]1CCC[C@@H](C2CC2)C1
H -2.595 -0.191 1.479
H 1.671 -1.432 -0.706
C -1.139 -1.747 1.295
H -1.023 -0.040 3.316
C 1.996 1.318 -2.006
C 0.318 -1.965 0.898
H -1.345 -2.204 2.266
C 0.596 0.873 -1.703
H -1.366 1.485 0.089
H 0.568 2.937 -2.550
H -1.036 1.358 2.491
H 0.968 -1.548 1.669
H 0.024 -1.755 -1.226
H 0.939 0.660 0.376
C 0.623 -1.290 -0.434
H -1.791 -2.241 0.569
C -1.509 -0.267 1.340
H 0.959 2.848 -0.773
N -0.775 0.383 2.430
H 0.021 0.500 -2.543
H -1.805 0.014 -0.763
H 0.528 -3.035 0.840
C -1.154 0.414 0.021
C 0.303 0.202 -0.388
H 2.359 1.231 -3.019
C 0.924 2.338 -1.726
H 2.741 1.154 -1.241